Calculated positions (Å), relaxed molecules. Atoms in no particular order

atom x y z
H1 -0.674 0.755 -2.939
C2 0.259 -2.473 -3.013
C3 -0.077 -0.395 -1.221
C4 -0.622 2.588 0.861
C5 -0.254 0.704 -0.284
C6 0.495 0.318 3.781
H7 0.557 -1.803 0.270
H8 0.620 0.464 4.848
C9 0.022 1.606 3.161
C10 0.354 -1.649 -0.779
F11 0.422 -3.480 -3.884
H12 -0.870 3.594 1.148
H13 -0.228 -0.475 3.592
C14 -0.654 2.005 -0.432
C15 0.525 -2.695 -1.675
C16 -0.338 -0.208 -2.581
H17 0.858 -3.670 -1.349
H18 -0.937 2.483 -1.352
C19 -0.206 1.610 1.714
H20 -0.368 -1.116 -4.539
O21 0.022 0.453 1.020
O22 -0.170 2.618 3.807
C23 -0.171 -1.246 -3.485
H24 1.436 0.009 3.329

Bonds of each atom but hydrogen, with their lengths:
C2: F11 1.341, C15 1.382, C23 1.383
C3: C5 1.455, C10 1.398, C16 1.397
C4: H12 1.075, C14 1.419, C19 1.363
C5: C3 1.455, C14 1.369, O21 1.356
C6: H8 1.084, C9 1.506, H13 1.090, H24 1.089
C9: C6 1.506, C19 1.465, O22 1.216
C10: C3 1.398, H7 1.080, C15 1.388
F11: C2 1.341
C14: C4 1.419, C5 1.369, H18 1.075
C15: C2 1.382, C10 1.388, H17 1.081
C16: H1 1.081, C3 1.397, C23 1.387
C19: C4 1.363, C9 1.465, O21 1.368
O21: C5 1.356, C19 1.368
O22: C9 1.216
C23: C2 1.383, C16 1.387, H20 1.080

Double bond: C9=O22
Aromatic bonds: C2:C15, C2:C23, C3:C10, C3:C16, C4:C14, C4:C19, C5:C14, C5:O21, C10:C15, C16:C23, C19:O21

SMILES: CC(=O)c1ccc(-c2ccc(F)cc2)o1

Atoms in the order of the SMILES: C6, C9, O22, C19, C4, C14, C5, C3, C10, C15, C2, F11, C23, C16, O21


atom x y z
C1 0.056 -0.233 1.558
H2 2.526 -1.273 -0.425
H3 2.430 0.305 0.388
N4 0.645 -0.851 0.380
S5 0.272 1.408 -1.259
H6 2.458 -1.195 1.340
C7 -1.287 1.917 -0.514
H8 0.715 -0.863 -1.656
C9 2.093 -0.740 0.421
H10 -1.028 -0.310 1.524
C11 -1.348 -0.760 -1.107
H12 0.415 -0.756 2.442
C13 0.116 -0.390 -0.876
S14 -2.494 0.564 -0.617
H15 -1.148 2.201 0.527
H16 -1.499 -0.965 -2.163
H17 0.335 0.826 1.648
H18 -1.661 2.766 -1.079
H19 -1.589 -1.651 -0.529

Bonds of each atom but hydrogen, with their lengths:
C1: N4 1.455, H10 1.087, H12 1.088, H17 1.099
N4: C1 1.455, C9 1.453, C13 1.439
S5: C7 1.801, C13 1.845
C7: S5 1.801, S14 1.816, H15 1.088, H18 1.086
C9: H2 1.090, H3 1.098, N4 1.453, H6 1.088
C11: C13 1.528, S14 1.818, H16 1.086, H19 1.089
C13: N4 1.439, S5 1.845, H8 1.091, C11 1.528
S14: C7 1.816, C11 1.818

SMILES: CN(C)[C@H]1CSCS1

Atoms in the order of the SMILES: C9, N4, C1, C13, C11, S14, C7, S5


atom x y z
C1 -0.024 0.546 1.259
H2 -0.795 2.543 1.021
O3 -1.655 -1.907 0.169
H4 -0.604 2.679 -1.450
N5 0.997 -1.747 1.119
C6 -0.051 1.899 0.552
C7 -0.344 1.775 -0.912
C8 -1.140 -1.550 -0.860
H9 -0.504 0.603 -2.645
C10 -0.276 0.625 -1.587
O11 0.941 -1.762 2.334
H12 0.435 0.635 2.240
C13 0.753 -0.436 0.408
H14 0.909 2.408 0.678
O15 1.299 -2.701 0.416
H16 -1.578 -1.819 -1.839
H17 -1.035 0.167 1.400
H18 1.764 -0.058 0.238
C19 0.104 -0.687 -0.943
H20 0.801 -1.213 -1.599

Bonds of each atom but hydrogen, with their lengths:
C1: C6 1.527, H12 1.087, C13 1.514, H17 1.089
O3: C8 1.205
N5: O11 1.216, C13 1.511, O15 1.223
C6: C1 1.527, H2 1.090, C7 1.498, H14 1.094
C7: H4 1.084, C6 1.498, C10 1.335
C8: O3 1.205, H16 1.106, C19 1.516
C10: C7 1.335, H9 1.083, C19 1.510
O11: N5 1.216
C13: C1 1.514, N5 1.511, H18 1.093, C19 1.520
O15: N5 1.223
C19: C8 1.516, C10 1.510, C13 1.520, H20 1.092

Double bonds: O3=C8, N5=O15, C7=C10

SMILES: O=C[C@H]1C=CCC[C@H]1[N+](=O)[O-]

Atoms in the order of the SMILES: O3, C8, C19, C10, C7, C6, C1, C13, N5, O15, O11


atom x y z
H1 2.206 0.126 -2.601
H2 -1.602 2.263 4.598
C3 -1.343 0.619 1.854
H4 -1.887 2.644 2.320
C5 0.332 -0.016 -0.689
H6 0.965 -0.817 -4.919
H7 1.836 -1.792 0.659
H8 0.171 -1.982 1.224
H9 -0.511 0.081 -3.159
H10 1.370 -1.158 2.242
C11 0.305 -1.053 -1.545
C12 -0.023 -0.883 -2.997
H13 0.033 0.967 -1.044
H14 0.148 1.921 1.010
C15 1.226 -0.941 -3.869
H16 -1.399 -0.358 2.337
H17 -1.934 0.567 0.938
C18 1.036 -1.308 1.218
C19 0.105 0.947 1.505
H20 -3.006 1.425 2.952
O21 -1.223 1.618 3.999
H22 1.711 -1.918 -3.755
H23 0.696 1.022 2.416
H24 0.586 -2.045 -1.210
C25 -1.951 1.651 2.777
O26 2.130 0.103 -3.560
N27 0.742 -0.023 0.629
H28 -0.715 -1.662 -3.327

Bonds of each atom but hydrogen, with their lengths:
C3: H16 1.091, H17 1.091, C19 1.525, C25 1.512
C5: C11 1.345, H13 1.087, N27 1.380
C11: C5 1.345, C12 1.498, H24 1.084
C12: H9 1.093, C11 1.498, C15 1.524, H28 1.093
C15: H6 1.089, C12 1.524, H22 1.097, O26 1.415
C18: H7 1.089, H8 1.097, H10 1.087, N27 1.444
C19: C3 1.525, H14 1.093, H23 1.088, N27 1.454
O21: H2 0.958, C25 1.423
C25: C3 1.512, H4 1.095, H20 1.093, O21 1.423
O26: H1 0.962, C15 1.415
N27: C5 1.380, C18 1.444, C19 1.454

Double bond: C5=C11

C5=C11 E: N27 and C12 on opposite sides

SMILES: CN(/C=C/CCO)CCCO

Atoms in the order of the SMILES: C18, N27, C5, C11, C12, C15, O26, C19, C3, C25, O21


atom x y z
H1 -2.699 1.549 0.680
H2 1.250 -0.283 -2.222
O3 -1.057 0.900 -0.273
O4 1.234 -0.561 0.886
C5 -2.368 0.608 0.250
H6 -1.991 -1.414 0.859
C7 1.744 -0.168 -0.139
O8 -1.389 -0.105 2.349
C9 -0.545 -0.012 -1.105
H10 3.513 0.948 -0.561
C11 3.235 -0.074 -0.306
H12 3.556 -0.713 -1.128
H13 -3.027 0.303 -0.561
C14 0.915 0.261 -1.341
H15 -3.263 -0.587 1.762
C16 -2.277 -0.465 1.315
H17 1.087 1.325 -1.505
H18 3.727 -0.376 0.612
H19 -0.496 -0.196 1.998
O20 -1.150 -0.942 -1.571

Bonds of each atom but hydrogen, with their lengths:
O3: C5 1.441, C9 1.336
O4: C7 1.210
C5: H1 1.086, O3 1.441, H13 1.089, C16 1.515
C7: O4 1.210, C11 1.503, C14 1.522
O8: C16 1.410, H19 0.964
C9: O3 1.336, C14 1.504, O20 1.203
C11: C7 1.503, H10 1.089, H12 1.090, H18 1.084
C14: H2 1.088, C7 1.522, C9 1.504, H17 1.090
C16: C5 1.515, H6 1.091, O8 1.410, H15 1.089
O20: C9 1.203

Double bonds: O4=C7, C9=O20

SMILES: CC(=O)CC(=O)OCCO

Atoms in the order of the SMILES: C11, C7, O4, C14, C9, O20, O3, C5, C16, O8


atom x y z
C1 -1.808 1.987 -2.121
H2 -1.081 -0.410 -2.437
H3 1.526 0.358 2.486
H4 1.167 1.599 -0.348
H5 -2.754 1.627 -1.716
C6 1.259 -2.674 1.450
N7 0.258 -0.692 0.405
H8 0.043 0.268 0.630
H9 1.177 -3.301 0.583
H10 1.696 -3.071 2.354
C11 0.836 -1.408 1.473
H12 -0.046 -0.226 3.032
S13 -0.102 -2.604 -1.469
C14 -0.649 1.336 -1.430
H15 1.425 -1.085 3.499
H16 0.155 3.109 -0.678
H17 -1.793 1.748 -3.187
C18 -0.126 -1.073 -0.832
C19 0.275 2.041 -0.762
H20 -1.761 3.067 -2.017
N21 -0.640 -0.054 -1.605
C22 0.942 -0.541 2.694

Bonds of each atom but hydrogen, with their lengths:
C1: H5 1.090, C14 1.498, H17 1.093, H20 1.086
C6: H9 1.073, H10 1.080, C11 1.335
N7: H8 1.009, C11 1.410, C18 1.350
C11: C6 1.335, N7 1.410, C22 1.501
S13: C18 1.658
C14: C1 1.498, C19 1.341, N21 1.401
C18: N7 1.350, S13 1.658, N21 1.378
C19: H4 1.078, C14 1.341, H16 1.078
N21: H2 1.007, C14 1.401, C18 1.378
C22: H3 1.092, C11 1.501, H12 1.091, H15 1.085

Double bonds: C6=C11, S13=C18, C14=C19

SMILES: C=C(C)NC(=S)NC(=C)C

Atoms in the order of the SMILES: C19, C14, C1, N21, C18, S13, N7, C11, C6, C22